## Calculated bond lengths and angles of C=CC/C(Cc1ccc([N+](=O)[O-])cc1)=N\C (isolated molecules, atoms numbered as in the SMILES, hydrogens last)

{"bond": "C1=C2", "length_angstrom": 1.332}
{"bond": "C2-C3", "length_angstrom": 1.506}
{"bond": "C3-C4", "length_angstrom": 1.509}
{"bond": "C4-C5", "length_angstrom": 1.510}
{"bond": "C5-C6", "length_angstrom": 1.508}
{"bond": "C6:C7", "length_angstrom": 1.398}
{"bond": "C7:C8", "length_angstrom": 1.386}
{"bond": "C8:C9", "length_angstrom": 1.388}
{"bond": "C9-N10", "length_angstrom": 1.467}
{"bond": "N10=O11", "length_angstrom": 1.222}
{"bond": "N10-O12", "length_angstrom": 1.222}
{"bond": "C9:C13", "length_angstrom": 1.384}
{"bond": "C13:C14", "length_angstrom": 1.390}
{"bond": "C4=N15", "length_angstrom": 1.273}
{"bond": "N15-C16", "length_angstrom": 1.458}
{"bond": "C14:C6", "length_angstrom": 1.394}

{"angle": "C1-C2-C3", "value_degrees": 125.4}
{"angle": "C2-C3-C4", "value_degrees": 113.1}
{"angle": "C3-C4-C5", "value_degrees": 115.8}
{"angle": "C3-C4-N15", "value_degrees": 126.1}
{"angle": "C5-C4-N15", "value_degrees": 118.0}
{"angle": "C4-C5-C6", "value_degrees": 110.7}
{"angle": "C5-C6-C7", "value_degrees": 119.4}
{"angle": "C5-C6-C14", "value_degrees": 121.5}
{"angle": "C7-C6-C14", "value_degrees": 119.1}
{"angle": "C6-C7-C8", "value_degrees": 120.9}
{"angle": "C7-C8-C9", "value_degrees": 118.5}
{"angle": "C8-C9-N10", "value_degrees": 118.9}
{"angle": "C8-C9-C13", "value_degrees": 122.3}
{"angle": "N10-C9-C13", "value_degrees": 118.9}